Bond dissociation enthalpies, computed (isolated molecules, 298.15 K, some bonds left out, from a machine-learned potential, ±0.5 kcal/mol)

CNc1ncns1

bond  radicals formed                       bond dissociation enthalpy (kcal/mol)
C-H   CNc1n[c]ns1 + hydrogen atom ([H])     112.2
C-N   C[NH] + [c]1ncns1                     106.9
C-H   [CH2]Nc1ncns1 + hydrogen atom ([H])   92.7
C-N   methyl radical ([CH3]) + [NH]c1ncns1  76.6

CNc1ncoc1SC

bond  radicals formed                         bond dissociation enthalpy (kcal/mol)
C-H   CNc1n[c]oc1SC + hydrogen atom ([H])     117.3
C-N   C[NH] + CSc1[c]nco1                     110.5
C-H   [CH2]Sc1ocnc1NC + hydrogen atom ([H])   96.2
C-H   [CH2]Nc1ncoc1SC + hydrogen atom ([H])   92.4
C-S   CNc1[c]ocn1 + C[S]                      91.1
N-H   C[N]c1ncoc1SC + hydrogen atom ([H])     84.9
C-N   methyl radical ([CH3]) + CSc1ocnc1[NH]  68.0
C-S   CNc1ncoc1[S] + methyl radical ([CH3])   51.9

CNc1ncon1

bond  radicals formed                       bond dissociation enthalpy (kcal/mol)
C-H   CNc1n[c]on1 + hydrogen atom ([H])     118.2
C-N   C[NH] + [c]1ncon1                     112.7
N-H   C[N]c1ncon1 + hydrogen atom ([H])     95.8
C-H   [CH2]Nc1ncon1 + hydrogen atom ([H])   93.5
C-N   methyl radical ([CH3]) + [NH]c1ncon1  80.9

CNc1ncsc1S(=O)(=O)C(OC(F)(F)F)SC

bond  radicals formed                                              bond dissociation enthalpy (kcal/mol)
C-F   CNc1ncsc1S(=O)(=O)C(O[C](F)F)SC + fluorine atom ([F])        128.8
C-N   C[NH] + CSC(OC(F)(F)F)S(=O)(=O)c1[c]ncs1                     112.8
C-H   CNc1n[c]sc1S(=O)(=O)C(OC(F)(F)F)SC + hydrogen atom ([H])     111.7
C-H   [CH2]SC(OC(F)(F)F)S(=O)(=O)c1scnc1NC + hydrogen atom ([H])   96.8
C-H   CNc1ncsc1S(=O)(=O)[C](OC(F)(F)F)SC + hydrogen atom ([H])     93.3
C-H   [CH2]Nc1ncsc1S(=O)(=O)C(OC(F)(F)F)SC + hydrogen atom ([H])   92.4
C-S   CNc1[c]scn1 + CSC(OC(F)(F)F)[S](=O)=O                        87.3
C-O   CNc1ncsc1S(=O)(=O)[CH]SC + [O]C(F)(F)F                       84.3
C-N   methyl radical ([CH3]) + CSC(OC(F)(F)F)S(=O)(=O)c1scnc1[NH]  80.4
C-S   CNc1ncsc1S(=O)(=O)C([S])OC(F)(F)F + methyl radical ([CH3])   76.6
C-S   CNc1ncsc1S(=O)(=O)[CH]OC(F)(F)F + C[S]                       72.2
C-S   CNc1ncsc1[S](=O)=O + CS[CH]OC(F)(F)F                         61.5

CNc1nn(C#N)cc1CN

bond  radicals formed                                bond dissociation enthalpy (kcal/mol)
C-H   CNc1nn(C#N)[c]c1CN + hydrogen atom ([H])       120.5
C-N   C[NH] + N#Cn1cc(CN)[c]n1                       111.4
C-C   CNc1[c]cn(C#N)n1 + [CH2]N                      107.0
N-H   CNc1nn(C#N)cc1C[NH] + hydrogen atom ([H])      101.5
C-N   CNC1=N[N]C=C1CN + [C]#N                        96.5
C-H   [CH2]Nc1nn(C#N)cc1CN + hydrogen atom ([H])     92.8
N-H   C[N]c1nn(C#N)cc1CN + hydrogen atom ([H])       92.5
C-H   CNc1nn(C#N)cc1[CH]N + hydrogen atom ([H])      84.5
C-N   methyl radical ([CH3]) + N#Cn1cc(CN)c([NH])n1  77.0
C-N   [CH2]c1cn(C#N)nc1NC + amino radical ([NH2])    76.6

CNc1nn(C)cc1C

bond  radicals formed                            bond dissociation enthalpy (kcal/mol)
C-H   CNc1nn(C)[c]c1C + hydrogen atom ([H])      118.6
C-C   CNc1[c]cn(C)n1 + methyl radical ([CH3])    110.8
C-N   C[NH] + Cc1[c]nn(C)c1                      105.6
C-H   [CH2]Nc1nn(C)cc1C + hydrogen atom ([H])    92.3
C-H   [CH2]n1cc(C)c(NC)n1 + hydrogen atom ([H])  92.0
C-H   [CH2]c1cn(C)nc1NC + hydrogen atom ([H])    89.4
N-H   C[N]c1nn(C)cc1C + hydrogen atom ([H])      85.7
C-N   CNC1=N[N]C=C1C + methyl radical ([CH3])    76.5
C-N   methyl radical ([CH3]) + Cc1cn(C)nc1[NH]   69.5